**Calculated enthalpies of homolysis (isolated molecules, 298.15 K, some bonds left out, ±0.5 kcal/mol)**

C=CC1CC1c1ccc(Cl)cc1:

bond: radicals formed; enthalpy of homolysis (kcal/mol)
- C-C: [CH]=C + Clc1ccc(C2[CH]C2)cc1; 109.4
- C-C: C=CC1[CH]C1 + Clc1cc[c]cc1; 112.3
- C-Cl: C=CC1CC1c1cc[c]cc1 + [Cl]; 97.0
- C-H: [CH]=CC1CC1c1ccc(Cl)cc1 + [H]; 111.5
- C-H: C=[C]C1CC1c1ccc(Cl)cc1 + [H]; 106.9
- C-H: C=C[C]1CC1c1ccc(Cl)cc1 + [H]; 94.9
- C-H: C=CC1[CH]C1c1ccc(Cl)cc1 + [H]; 107.7
- C-H: C=CC1C[C]1c1ccc(Cl)cc1 + [H]; 96.3
- C-H: C=CC1CC1c1[c]cc(Cl)cc1 + [H]; 113.0
- C-H: C=CC1CC1c1c[c]c(Cl)cc1 + [H]; 114.1

C=CCC1CC1Cc1ccccc1:

- C-C: [CH]=C + [CH2]C1CC1Cc1ccccc1; 98.2
- C-C: [CH2]C=C + [CH]1CC1Cc1ccccc1; 84.8
- C-C: C=CCC1[CH]C1 + [CH2]c1ccccc1; 87.4
- C-C: [CH2]C1CC1CC=C + [c]1ccccc1; 100.2
- C-H: [CH]=CCC1CC1Cc1ccccc1 + [H]; 110.9
- C-H: C=[C]CC1CC1Cc1ccccc1 + [H]; 107.3
- C-H: C=C[CH]C1CC1Cc1ccccc1 + [H]; 84.2
- C-H: C=CC[C]1CC1Cc1ccccc1 + [H]; 106.4
- C-H: C=CCC1[CH]C1Cc1ccccc1 + [H]; 108.8
- C-H: C=CCC1C[C]1Cc1ccccc1 + [H]; 106.5
- C-H: C=CCC1CC1[CH]c1ccccc1 + [H]; 85.8
- C-H: C=CCC1CC1Cc1[c]cccc1 + [H]; 112.5
- C-H: C=CCC1CC1Cc1c[c]ccc1 + [H]; 112.4
- C-H: C=CCC1CC1Cc1cc[c]cc1 + [H]; 112.8

C=CCC1CC1S:

- C-C: [CH]=C + [CH2]C1CC1S; 97.6
- C-C: [CH2]C=C + SC1[CH]C1; 83.9
- C-S: C=CCC1[CH]C1 + [SH]; 84.0
- C-H: [CH]=CCC1CC1S + [H]; 111.1
- C-H: C=[C]CC1CC1S + [H]; 107.9
- C-H: C=C[CH]C1CC1S + [H]; 83.8
- C-H: C=CC[C]1CC1S + [H]; 105.3
- C-H: C=CCC1[CH]C1S + [H]; 108.6
- C-H: C=CCC1C[C]1S + [H]; 100.3
- S-H: C=CCC1CC1[S] + [H]; 83.0

C=CCC1CC1c1ccc(C(F)(F)F)cc1:

- C-C: [CH]=C + [CH2]C1CC1c1ccc(C(F)(F)F)cc1; 97.9
- C-C: [CH2]C=C + FC(F)(F)c1ccc(C2[CH]C2)cc1; 84.4
- C-C: C=CCC1[CH]C1 + FC(F)(F)c1cc[c]cc1; 114.4
- C-C: C=CCC1CC1c1cc[c]cc1 + F[C](F)F; 111.4
- C-F: C=CCC1CC1c1ccc([C](F)F)cc1 + [F]; 119.5
- C-H: [CH]=CCC1CC1c1ccc(C(F)(F)F)cc1 + [H]; 111.6
- C-H: C=[C]CC1CC1c1ccc(C(F)(F)F)cc1 + [H]; 108.0
- C-H: C=C[CH]C1CC1c1ccc(C(F)(F)F)cc1 + [H]; 84.1
- C-H: C=CC[C]1CC1c1ccc(C(F)(F)F)cc1 + [H]; 106.7
- C-H: C=CCC1[CH]C1c1ccc(C(F)(F)F)cc1 + [H]; 108.5
- C-H: C=CCC1C[C]1c1ccc(C(F)(F)F)cc1 + [H]; 98.2
- C-H: C=CCC1CC1c1[c]cc(C(F)(F)F)cc1 + [H]; 112.6
- C-H: C=CCC1CC1c1c[c]c(C(F)(F)F)cc1 + [H]; 113.9

CC#CC1CC1N:

- C-C: [CH3] + [C]#CC1CC1N; 122.2
- C-C: [C]#CC + NC1[CH]C1; 134.4
- C-N: CC#CC1[CH]C1 + [NH2]; 96.2
- C-H: [CH2]C#CC1CC1N + [H]; 89.8
- C-H: CC#C[C]1CC1N + [H]; 99.9
- C-H: CC#CC1[CH]C1N + [H]; 108.5
- C-H: CC#CC1C[C]1N + [H]; 99.9
- N-H: CC#CC1CC1[NH] + [H]; 96.6

CC(=O)C1CC1Oc1ccccc1:

- C-C: [CH3] + O=[C]C1CC1Oc1ccccc1; 85.9
- C-C: C[C]=O + [CH]1CC1Oc1ccccc1; 96.1
- C-O: CC(=O)C1[CH]C1 + [O]c1ccccc1; 76.9
- C-H: [CH2]C(=O)C1CC1Oc1ccccc1 + [H]; 96.3
- C-H: CC(=O)[C]1CC1Oc1ccccc1 + [H]; 107.7
- C-H: CC(=O)C1[CH]C1Oc1ccccc1 + [H]; 111.2
- C-H: CC(=O)C1C[C]1Oc1ccccc1 + [H]; 105.1
- C-H: CC(=O)C1CC1Oc1[c]cccc1 + [H]; 112.9
- C-H: CC(=O)C1CC1Oc1c[c]ccc1 + [H]; 112.5
- C-H: CC(=O)C1CC1Oc1cc[c]cc1 + [H]; 113.7

CC(=O)C1CC1S:

- C-C: [CH3] + O=[C]C1CC1S; 85.6
- C-C: C[C]=O + SC1[CH]C1; 94.7
- C-S: CC(=O)C1[CH]C1 + [SH]; 83.8
- C-H: [CH2]C(=O)C1CC1S + [H]; 96.2
- C-H: CC(=O)[C]1CC1S + [H]; 105.3
- C-H: CC(=O)C1[CH]C1S + [H]; 109.5
- C-H: CC(=O)C1C[C]1S + [H]; 102.6
- S-H: CC(=O)C1CC1[S] + [H]; 83.8

CC(=O)C1CC1c1ccccc1:

- C-C: [CH3] + O=[C]C1CC1c1ccccc1; 85.6
- C-C: C[C]=O + [CH]1CC1c1ccccc1; 95.2
- C-C: CC(=O)C1[CH]C1 + [c]1ccccc1; 113.4
- C-H: [CH2]C(=O)C1CC1c1ccccc1 + [H]; 96.3
- C-H: CC(=O)[C]1CC1c1ccccc1 + [H]; 105.1
- C-H: CC(=O)C1[CH]C1c1ccccc1 + [H]; 110.3
- C-H: CC(=O)C1C[C]1c1ccccc1 + [H]; 99.1
- C-H: CC(=O)C1CC1c1[c]cccc1 + [H]; 112.0
- C-H: CC(=O)C1CC1c1c[c]ccc1 + [H]; 112.6
- C-H: CC(=O)C1CC1c1cc[c]cc1 + [H]; 113.1